Electron affinities of radicals (computed, isolated molecules, 298.15 K, from a machine-learned potential, ±0.6 kcal/mol)

radical: anion | electron affinity (kcal/mol)
CSc1ccc2c(C([O])=O)c[nH]c2c1: CSc1ccc2c(C(=O)[O-])c[nH]c2c1 | 82.2
CSc1ccc2c(c1)[N]C=C2C(=O)O: CSc1ccc2c(C(=O)O)c[n-]c2c1 | 72.6
COCCC[CH]S(C)(=O)=O: COCCC[CH-]S(C)(=O)=O | 46.2
[CH2]S(=O)(=O)CCCCOC: [CH2-]S(=O)(=O)CCCCOC | 52.5
COC(C[CH]C(=O)O)=NCB(O)O: COC(C[CH-]C(=O)O)=NCB(O)O | 59.2
COC(CCC([O])=O)=NCB(O)O: COC(CCC(=O)[O-])=NCB(O)O | 92.4
COC(CCC(=O)O)=NCB([O])O: COC(CCC(=O)O)=NCB([O-])O | 74.1
[C]#CCOC(=O)CCc1ccccc1: [C-]#CCOC(=O)CCc1ccccc1 | 79.7
C#CCOC(=O)[CH]Cc1ccccc1: C#CCOC(=O)[CH-]Cc1ccccc1 | 46.0
COC(=O)c1cccc(C(=O)[CH]C(C)C)c1: COC(=O)c1cccc(C(=O)[CH-]C(C)C)c1 | 50.4